**Computed conformers (gas phase, atoms numbered as in the SMILES, hydrogens last, machine-learned potential, ±0.4 kJ/mol)**

C=CCC[C@@](N)(O)C=O:

conformer: shape, energy above the lowest (kJ/mol)
- 1: C1-C2-C3-C4 117°; C2-C3-C4-C5 -74°; C3-C4-C5-N6 179°; C4-C5-N6-H17 170°; C4-C5-O7-H19 138°; hydrogen bond O7-H···O9 2.04 Å, 0.00
- 2: C1-C2-C3-C4 116°; C2-C3-C4-C5 -176°; C3-C4-C5-N6 -65°; C4-C5-N6-H17 171°; C4-C5-O7-H19 114°; hydrogen bond O7-H···O9 2.02 Å, 2.24
- 3: C1-C2-C3-C4 -129°; C2-C3-C4-C5 76°; C3-C4-C5-N6 54°; C4-C5-N6-H17 52°; C4-C5-O7-H19 110°; hydrogen bond O7-H···O9 2.01 Å, 6.05
- 4: C1-C2-C3-C4 132°; C2-C3-C4-C5 -53°; C3-C4-C5-N6 -48°; C4-C5-N6-H17 61°; C4-C5-O7-H19 116°; hydrogen bond O7-H···O9 2.02 Å, 6.56
- 5: C1-C2-C3-C4 118°; C2-C3-C4-C5 179°; C3-C4-C5-N6 62°; C4-C5-N6-H17 -103°; C4-C5-O7-H19 -151°, 7.12

O=C(Br)CC1CC1:

- 1: O1-C2-C4-C5 -5°; C2-C4-C5-C6 -154°, 0.00
- 2: O1-C2-C4-C5 109°; C2-C4-C5-C6 -78°, 0.76
- 3: O1-C2-C4-C5 81°; C2-C4-C5-C6 -42°, 8.91